Geometry (calculated, isolated molecules, Å, at the energy minimum)

24
C8H12O3S
C 1.748 0.503 -0.296
H 2.734 0.438 -0.760
H -2.392 -1.502 -0.282
H -1.155 -2.229 -1.360
C -1.074 -2.950 0.647
H 1.138 5.445 -0.143
O -0.740 0.114 0.836
H -0.219 4.358 -0.531
O -0.217 -3.775 0.427
H -1.483 -3.630 2.630
H 1.893 0.501 0.784
C -1.364 -1.847 -0.365
H 1.372 -1.618 -0.569
C -0.442 -0.689 -0.020
H -1.812 -1.892 2.339
C 0.881 -0.656 -0.741
C 0.851 4.515 -0.625
C -1.862 -2.899 1.923
H 1.129 4.533 -1.674
S 1.734 3.202 0.228
H 0.677 -0.597 -1.811
H -2.911 -3.102 1.704
O 0.366 1.946 -1.628
C 1.147 1.829 -0.713

Structure: CSC(=O)CCC(=O)CC(C)=O

22
C9H9NO3
C -2.014 -0.734 -0.847
H -3.668 -1.025 0.419
H 2.516 2.286 -1.769
H 1.630 -0.199 2.770
C -0.409 -1.023 0.945
H 2.597 1.244 -3.191
O -2.539 -0.401 -1.872
C 0.028 0.344 1.485
O -2.184 -1.619 2.509
N -2.665 -1.042 0.334
C -0.520 -0.986 -0.598
C -1.833 -1.286 1.408
O -0.760 1.258 1.521
H 2.110 0.136 1.109
H 1.679 1.488 2.194
C 1.071 0.757 -1.825
C 1.921 1.734 -2.494
C 0.349 -0.041 -1.281
H 1.313 2.446 -3.048
C 1.458 0.462 1.919
H 0.255 -1.808 1.300
H -0.336 -1.991 -0.986

Structure: CC#C[C@@H]1C(=O)NC(=O)[C@@H]1C(C)=O

34
C15H16N2O
H -1.951 -1.181 2.109
C -4.017 0.790 -0.694
H -2.732 3.845 0.001
N 2.442 -2.621 -3.263
C 1.919 -0.543 -2.126
H -1.449 2.496 1.636
C 2.169 0.502 1.519
H -4.736 0.307 -1.341
H 1.451 1.212 -1.002
H 3.268 -3.372 -0.851
H -1.562 0.280 3.025
H 3.131 -3.354 -3.264
C -3.814 2.161 -0.778
C 2.289 -0.308 0.261
C -1.548 -0.172 2.036
H 2.809 0.094 2.303
O 0.537 1.416 3.010
C -2.168 2.024 0.979
C 0.773 0.610 2.125
H 1.569 -0.123 -3.061
C -2.365 0.643 1.066
N -0.153 -0.255 1.642
C -2.888 2.777 0.061
C 1.853 0.207 -0.962
H -4.374 2.749 -1.492
H 0.085 -0.776 0.815
C 2.796 -1.606 0.273
C 2.870 -2.366 -0.888
H -3.452 -1.033 0.291
H 2.473 -2.090 -4.117
C -3.293 0.036 0.227
H 3.143 -2.032 1.206
C 2.431 -1.843 -2.104
H 2.495 1.529 1.357

Structure: Nc1ccc(CC(=O)NCc2ccccc2)cc1